Bond lengths and angles of CC(C)[C@H]1CCCN[C@@H]2CCCCC[C@@H]21 (calculated, isolated molecules, atoms numbered as in the SMILES, hydrogens last):

bond: length (Å)
- C1-C2: 1.526
- C2-C3: 1.527
- C2-C4: 1.546
- C4-C5: 1.533
- C5-C6: 1.527
- C6-C7: 1.522
- C7-N8: 1.456
- N8-C9: 1.468
- C9-C10: 1.541
- C10-C11: 1.526
- C11-C12: 1.525
- C12-C13: 1.530
- C13-C14: 1.533
- C14-C15: 1.545
- C15-C4: 1.543
- C15-C9: 1.539

angle: value (degrees)
- C1-C2-C3: 110.0
- C1-C2-C4: 113.2
- C3-C2-C4: 112.0
- C2-C4-C5: 111.3
- C2-C4-C15: 111.5
- C5-C4-C15: 114.5
- C4-C5-C6: 113.1
- C5-C6-C7: 113.5
- C6-C7-N8: 112.3
- C7-N8-C9: 118.9
- N8-C9-C10: 116.5
- N8-C9-C15: 111.1
- C10-C9-C15: 114.3
- C9-C10-C11: 111.7